**Conformers (calculated, gas phase, atoms numbered as in the SMILES, hydrogens last, machine-learned potential, ±0.4 kJ/mol)**

C[C@@H](Oc1cnc(F)nn1)O[C@@]1(/C=N\c2ncsn2)CCCCO1:

| conformer | shape | relative energy (kJ/mol) |
| --- | --- | --- |
| 1 | C1-C2-O3-C4 -109°; C2-O3-C4-C5 -162°; C1-C2-O11-C12 171°; C2-O11-C12-C13 73°; O11-C12-C13-N14 -135° | 0.0 |
| 2 | C1-C2-O3-C4 -121°; C2-O3-C4-C5 -166°; C1-C2-O11-C12 177°; C2-O11-C12-C13 79°; O11-C12-C13-N14 -143° | 2.6 |
| 3 | C1-C2-O3-C4 -168°; C2-O3-C4-C5 -150°; C1-C2-O11-C12 104°; C2-O11-C12-C13 63°; O11-C12-C13-N14 83°; O11 on C12 equatorial; C13 on C12 axial | 19.1 |
| 4 | C1-C2-O3-C4 -95°; C2-O3-C4-C5 -169°; C1-C2-O11-C12 180°; C2-O11-C12-C13 83°; O11-C12-C13-N14 38°; O11 on C12 equatorial; C13 on C12 axial | 19.1 |
| 5 | C1-C2-O3-C4 -92°; C2-O3-C4-C5 -168°; C1-C2-O11-C12 157°; C2-O11-C12-C13 71°; O11-C12-C13-N14 38° | 21.7 |

C[C@@H](Oc1cncnn1)S(N)(=O)=O:

| conformer | shape | relative energy (kJ/mol) |
| --- | --- | --- |
| 1 | C1-C2-O3-C4 -143°; C2-O3-C4-C5 -175°; C1-C2-S10-N11 -172°; C2-S10-N11-H20 129° | 0.0 |
| 2 | C1-C2-O3-C4 -145°; C2-O3-C4-C5 -167°; C1-C2-S10-N11 -54°; C2-S10-N11-H20 118° | 1.5 |
| 3 | C1-C2-O3-C4 -90°; C2-O3-C4-C5 -176°; C1-C2-S10-N11 -61°; C2-S10-N11-H20 120° | 2.3 |
| 4 | C1-C2-O3-C4 -148°; C2-O3-C4-C5 -166°; C1-C2-S10-N11 77°; C2-S10-N11-H20 -125° | 2.6 |
| 5 | C1-C2-O3-C4 -90°; C2-O3-C4-C5 -174°; C1-C2-S10-N11 -66°; C2-S10-N11-H20 71° | 4.5 |

C[C@@H](Oc1cnsc1F)S(C)(=O)=O:

| conformer | shape | relative energy (kJ/mol) |
| --- | --- | --- |
| 1 | C1-C2-O3-C4 25°; C2-O3-C4-C5 88°; C1-C2-S10-C11 178° | 0.0 |
| 2 | C1-C2-O3-C4 -145°; C2-O3-C4-C5 -113°; C1-C2-S10-C11 -59° | 0.0 |
| 3 | C1-C2-O3-C4 -132°; C2-O3-C4-C5 -49°; C1-C2-S10-C11 -65° | 0.6 |
| 4 | C1-C2-O3-C4 44°; C2-O3-C4-C5 -81°; C1-C2-S10-C11 179° | 2.4 |

C[C@@H](Oc1cscn1)[C@@H]1C[C@@H]([C@H](N)O)[C@@H](C(N)=O)[C@H]1N(C)C:

| conformer | shape | relative energy (kJ/mol) |
| --- | --- | --- |
| 1 | C1-C2-O3-C4 -79°; C2-O3-C4-C5 175°; C1-C2-C9-C10 -70°; C10-C11-C12-N13 -67°; C11-C12-N13-H34 178°; hydrogen bond O14-H···O18 1.94 Å; hydrogen bond N17-H···N20 1.98 Å | 0.0 |
| 2 | C1-C2-O3-C4 -79°; C2-O3-C4-C5 175°; C1-C2-C9-C10 -70°; C10-C11-C12-N13 176°; C11-C12-N13-H34 -72°; hydrogen bond O14-H···O18 1.95 Å; hydrogen bond N17-H···N20 1.94 Å | 4.3 |
| 3 | C1-C2-O3-C4 -82°; C2-O3-C4-C5 178°; C1-C2-C9-C10 -70°; C10-C11-C12-N13 -62°; C11-C12-N13-H34 -54° | 28.6 |
| 4 | C1-C2-O3-C4 -74°; C2-O3-C4-C5 165°; C1-C2-C9-C10 -178°; C10-C11-C12-N13 -64°; C11-C12-N13-H34 82° | 29.4 |

C[C@@H](Oc1cscn1)[C@H]1C[C@@H]([C@@H](N)O)[C@@H](C(N)=O)[C@H]1N(C)C:

| conformer | shape | relative energy (kJ/mol) |
| --- | --- | --- |
| 1 | C1-C2-O3-C4 -84°; C2-O3-C4-C5 -177°; C1-C2-C9-C10 71°; C10-C11-C12-N13 180°; C11-C12-N13-H34 -73°; hydrogen bond N13-H···O18 2.22 Å; hydrogen bond N17-H···N20 1.94 Å | 0.0 |
| 2 | C1-C2-O3-C4 -72°; C2-O3-C4-C5 150°; C1-C2-C9-C10 -9°; C10-C11-C12-N13 -71°; C11-C12-N13-H34 66°; hydrogen bond O14-H···O18 1.80 Å; hydrogen bond N17-H···N20 1.91 Å | 1.9 |
| 3 | C1-C2-O3-C4 -73°; C2-O3-C4-C5 159°; C1-C2-C9-C10 71°; C10-C11-C12-N13 -56°; C11-C12-N13-H34 70°; hydrogen bond O14-H···N20 1.80 Å; hydrogen bond N17-H···O14 1.92 Å | 10.6 |
| 4 | C1-C2-O3-C4 -75°; C2-O3-C4-C5 168°; C1-C2-C9-C10 -69°; C10-C11-C12-N13 -73°; C11-C12-N13-H34 66°; hydrogen bond O14-H···O18 1.89 Å; hydrogen bond N17-H···N20 2.01 Å | 16.2 |
| 5 | C1-C2-O3-C4 -77°; C2-O3-C4-C5 171°; C1-C2-C9-C10 -68°; C10-C11-C12-N13 179°; C11-C12-N13-H34 -68°; hydrogen bond N13-H···O18 2.19 Å; hydrogen bond N17-H···N20 2.08 Å | 18.7 |

C[C@@H](Oc1nc(C(F)F)no1)C1Cc2cnncc2C1:

| conformer | shape | relative energy (kJ/mol) |
| --- | --- | --- |
| 1 | C1-C2-O3-C4 -82°; C2-O3-C4-N5 -3°; N5-C6-C7-F8 59°; C1-C2-C12-C13 178° | 0.0 |
| 2 | C1-C2-O3-C4 -131°; C2-O3-C4-N5 2°; N5-C6-C7-F8 -59°; C1-C2-C12-C13 -177° | 0.9 |
| 3 | C1-C2-O3-C4 -154°; C2-O3-C4-N5 3°; N5-C6-C7-F8 58°; C1-C2-C12-C13 -56° | 5.0 |
| 4 | C1-C2-O3-C4 -133°; C2-O3-C4-N5 2°; N5-C6-C7-F8 174°; C1-C2-C12-C13 -177° | 7.3 |
| 5 | C1-C2-O3-C4 -84°; C2-O3-C4-N5 -1°; N5-C6-C7-F8 -121°; C1-C2-C12-C13 63° | 8.7 |